Distorted molecules, calculated forces (eV/Å, ±0.009) and positions (Å). Atoms in the order of the SMILES, hydrogens last

NCN(C=O)CC(F)F:

Energy above the relaxed shape: 0.930 eV

atom Fx Fy Fz x y z
N1 0.892 1.657 0.674 -1.343 1.750 0.055
C2 0.452 -3.131 -2.608 -0.204 1.452 0.804
N3 -1.190 4.585 0.746 0.645 0.220 0.264
C4 -1.059 3.463 0.338 1.702 0.442 -0.526
O5 2.491 -3.079 -1.830 2.311 -0.423 -1.028
C6 -0.233 -3.244 0.430 0.228 -1.055 0.512
C7 0.888 0.673 -4.290 -0.534 -1.744 -0.564
F8 0.334 -1.023 0.777 -0.839 -3.002 -0.280
F9 -0.547 0.776 0.292 -1.735 -1.165 -0.822
H10 -1.166 -1.278 -0.166 -2.068 1.107 0.077
H11 -0.155 0.130 -0.909 -1.121 2.104 -0.840
H12 1.220 1.615 0.238 0.481 2.225 0.776
H13 -0.429 -0.301 2.192 -0.464 1.131 1.747
H14 -0.610 -0.995 0.775 1.970 1.535 -0.767
H15 0.044 0.010 0.303 1.089 -1.712 0.651
H16 -0.166 0.363 1.139 -0.436 -1.155 1.342
H17 -0.766 -0.220 1.898 0.027 -1.706 -1.590

C=C(Br)CO/C=C/OC(C)=O:

Energy above the relaxed shape: 1.687 eV

atom Fx Fy Fz x y z
C1 0.755 -4.322 -3.655 -0.137 -2.667 1.109
C2 -1.299 1.420 1.589 -0.112 -1.837 2.080
Br3 0.131 -0.010 -0.086 -1.480 -1.816 3.411
C4 3.640 2.607 1.253 0.821 -0.754 2.289
O5 -1.509 -1.651 3.142 1.930 -0.603 1.260
C6 -1.855 1.331 -1.209 1.566 0.006 0.165
C7 5.793 0.505 -3.432 0.318 0.475 -0.111
O8 0.806 -1.411 2.666 0.221 1.187 -1.368
C9 1.127 3.215 -5.759 -1.020 1.450 -1.672
C10 -4.317 -0.944 2.753 -0.912 2.340 -3.069
O11 -1.540 -0.915 1.769 -2.042 1.146 -1.190
H12 -2.074 0.198 1.335 0.781 -2.695 0.379
H13 1.463 1.901 0.128 -0.900 -3.542 1.029
H14 -1.003 0.270 -1.131 1.449 -0.959 3.224
H15 0.295 -1.715 -0.342 0.380 0.300 2.432
H16 -0.169 0.323 -0.652 2.436 0.129 -0.452
H17 -3.760 -0.560 2.337 -0.537 0.379 0.362
H18 0.151 0.831 0.307 -0.535 3.310 -2.860
H19 1.505 -1.325 -1.509 -0.323 1.893 -3.777
H20 1.862 0.252 0.493 -2.005 2.372 -3.443

CS(=O)(=O)[C@@H]1C(=O)N[C@@H]1[N+](=O)[O-]:

Energy above the relaxed shape: 5.953 eV

atom Fx Fy Fz x y z
C1 3.483 -2.099 1.225 1.776 -0.754 -0.716
S2 0.375 6.775 -13.645 0.234 -1.214 -0.997
O3 -3.981 -11.554 9.262 -0.234 -2.090 -0.170
O4 0.799 0.762 4.635 0.097 -1.422 -2.512
C5 1.890 5.307 1.054 -0.795 0.061 -0.632
C6 -21.901 -17.188 16.657 -0.080 1.759 -0.665
O7 20.993 13.980 -14.955 0.661 2.186 -1.187
N8 2.656 7.970 -0.528 -0.777 1.765 0.628
C9 1.358 -6.602 0.089 -1.334 0.602 0.702
N10 -2.917 0.476 1.716 -0.613 -0.341 1.853
O11 0.216 -0.420 -0.256 0.533 -0.114 2.169
O12 2.018 0.737 -1.281 -1.462 -1.008 2.508
H13 0.789 0.996 -0.082 1.991 -0.013 -1.441
H14 -0.467 1.069 -0.144 2.353 -1.702 -0.953
H15 -0.102 0.919 -0.612 1.955 -0.662 0.369
H16 -3.148 -0.207 -2.964 -1.463 0.129 -1.363
H17 -0.587 -1.417 -0.504 -0.718 2.587 1.278
H18 -1.478 0.496 0.335 -2.318 0.319 0.936

C[S@@](=O)/C=C(\O)CS:

Energy above the relaxed shape: 0.151 eV

atom Fx Fy Fz x y z
C1 1.326 3.318 -0.451 -1.649 1.902 -0.597
S2 0.063 0.069 0.016 -0.182 2.036 0.429
O3 -0.015 -0.008 -0.011 -0.617 1.617 1.805
C4 -0.012 -0.038 0.010 0.718 0.685 -0.245
C5 0.002 0.025 -0.016 0.699 -0.540 0.317
O6 0.012 -0.027 -0.014 -0.006 -0.874 1.402
C7 0.003 -0.006 0.014 1.487 -1.682 -0.230
S8 0.001 0.000 -0.009 0.413 -2.979 -0.915
H9 -1.440 -3.452 0.462 -2.036 0.987 -0.476
H10 0.051 0.037 -0.018 -2.346 2.669 -0.265
H11 0.021 0.058 0.005 -1.365 2.070 -1.634
H12 0.004 0.001 -0.001 1.339 0.900 -1.101
H13 -0.009 0.020 0.010 -0.393 -0.044 1.773
H14 -0.001 0.007 -0.010 2.111 -2.106 0.555
H15 -0.003 0.000 0.008 2.119 -1.355 -1.051
H16 -0.002 -0.005 0.006 -0.257 -3.205 0.220

[O-]/[O+]=C/c1ccco1:

Energy above the relaxed shape: 6.821 eV

atom Fx Fy Fz x y z
O1 -0.300 -2.837 0.268 1.409 3.511 -0.733
O2 -3.891 2.220 0.987 1.289 2.065 -0.588
C3 17.664 -11.722 -2.181 0.003 1.624 -0.218
C4 -0.740 10.512 0.975 0.007 0.092 -0.129
C5 0.101 4.957 -1.703 -1.136 -0.443 0.333
C6 -17.095 -10.510 4.730 -0.591 -1.598 0.573
C7 19.349 -7.093 -1.757 0.481 -1.784 0.144
O8 0.844 1.429 -3.272 1.108 -0.607 0.066
H9 -11.823 9.646 0.336 -0.667 2.165 -0.204
H10 -1.212 -0.279 0.411 -2.020 0.122 0.300
H11 0.562 1.107 1.256 -1.227 -2.549 0.493
H12 -3.458 2.570 -0.051 1.377 -2.707 0.146

COCCOC(=O)OC[SiH3]:

Energy above the relaxed shape: 2.034 eV

atom Fx Fy Fz x y z
C1 -2.279 0.911 -2.368 0.739 -1.111 2.116
O2 -5.864 -3.683 2.547 1.343 -1.182 0.796
C3 7.498 1.159 -1.977 2.324 -0.399 0.638
C4 -1.863 0.937 -0.162 2.068 1.031 0.383
O5 -0.055 1.314 1.958 1.240 1.086 -0.893
C6 2.022 -2.456 4.275 -0.112 1.203 -0.686
O7 0.517 1.160 -1.915 -0.641 1.192 0.430
O8 0.587 0.279 -2.993 -0.670 0.928 -1.795
C9 -4.381 2.711 1.730 -2.035 0.840 -1.846
Si10 0.330 1.489 1.326 -2.744 -0.869 -1.448
H11 -0.399 -0.550 -0.445 -0.015 -1.866 2.194
H12 0.389 -0.084 -0.258 0.205 -0.164 2.279
H13 2.447 -0.325 1.749 1.373 -1.288 2.895
H14 -0.212 0.268 0.161 3.070 -0.458 1.463
H15 -0.861 1.189 0.777 2.953 -0.882 -0.212
H16 0.025 -0.154 -1.587 1.566 1.457 1.307
H17 0.105 -0.058 -0.327 2.969 1.604 0.211
H18 1.038 0.085 0.867 -2.461 1.125 -2.852
H19 0.870 -2.457 -2.359 -2.478 1.700 -1.013
H20 -0.563 0.084 -0.201 -4.188 -0.833 -1.375
H21 0.174 -0.483 0.451 -2.227 -1.173 -0.134
H22 0.477 -1.335 -1.243 -2.251 -1.701 -2.448

N[C@@H]1C[C@H]1/C=C\CC(=O)O:

Energy above the relaxed shape: 1.103 eV

atom Fx Fy Fz x y z
N1 1.750 -3.855 1.867 -0.241 -2.048 0.986
C2 0.119 -0.260 0.274 0.787 -1.043 0.846
C3 0.023 0.024 -0.082 1.279 -0.165 1.961
C4 -0.086 0.038 0.075 0.390 0.405 0.881
C5 0.014 0.013 -0.027 0.911 1.350 -0.139
C6 -0.026 -0.024 0.012 0.312 1.690 -1.286
C7 0.006 -0.002 0.002 -1.007 1.201 -1.836
C8 -0.043 -0.003 0.036 -1.492 -0.074 -1.200
O9 0.040 0.005 -0.019 -2.383 -0.140 -0.386
O10 0.010 0.006 -0.003 -0.788 -1.135 -1.608
H11 0.027 -0.177 0.358 -1.041 -1.676 1.481
H12 -1.807 4.293 -2.455 0.201 -3.088 1.658
H13 0.007 -0.030 -0.009 1.516 -1.297 0.090
H14 -0.017 -0.023 -0.008 0.844 -0.293 2.941
H15 -0.008 0.008 -0.004 2.324 0.113 1.950
H16 -0.011 0.018 0.010 -0.634 0.573 1.187
H17 -0.014 -0.014 0.002 1.870 1.811 0.073
H18 0.012 0.007 -0.011 0.814 2.416 -1.913
H19 0.003 0.004 -0.012 -0.887 1.024 -2.905
H20 -0.001 -0.001 0.000 -1.776 1.961 -1.703
H21 0.000 -0.028 -0.009 -0.896 -1.826 -0.923

CN(C)c1ccc(F)[nH]1:

Energy above the relaxed shape: 2.166 eV

atom Fx Fy Fz x y z
C1 0.134 -1.405 2.981 2.002 0.225 -0.701
N2 0.937 0.127 2.965 1.035 0.217 0.380
C3 -2.148 -0.253 0.750 1.336 -0.868 1.354
C4 -1.049 -1.138 -5.996 -0.295 0.333 0.067
C5 -1.528 0.912 3.055 -0.815 0.106 -1.283
C6 5.458 -0.599 3.782 -2.286 0.326 -1.201
C7 -0.224 -0.679 -6.745 -2.466 0.506 0.152
F8 -6.917 1.542 3.572 -3.491 0.805 0.732
N9 7.423 0.264 6.018 -1.406 0.638 0.817
H10 0.518 -0.281 -0.516 1.940 -0.724 -1.215
H11 -0.643 2.267 -2.208 1.806 1.026 -1.285
H12 0.020 -0.614 -0.650 2.947 0.435 -0.176
H13 -0.648 0.423 -0.560 2.331 -0.832 1.850
H14 -0.028 0.831 0.947 1.250 -1.856 0.791
H15 2.050 -0.635 -1.837 0.489 -0.774 2.203
H16 0.537 0.014 -0.185 -0.319 -0.218 -2.167
H17 -2.984 -0.340 -2.896 -2.912 0.221 -1.955
H18 -0.907 -0.437 -2.482 -1.277 0.842 1.864